Geometry (calculated, isolated molecules, Å, at the energy minimum)

**CSc1nc(OC(=O)n2cnnc2SC(C)(C)C)oc1CN(C)C, C14H21N5O3S2**

Rotational constants (GHz): 0.384, 0.092, 0.085

45
CSc1nc(OC(=O)n2cnnc2SC(C)(C)C)oc1CN(C)C
C 0.2044 -2.5795 -4.7937
H 0.6321 3.3614 2.3596
H 1.7869 2.2108 4.3739
H 0.0068 4.6680 3.3857
C -0.9310 1.2590 3.8229
C 2.0651 -3.8145 -3.6201
H 0.5239 -2.9911 -5.7530
C 2.4445 -1.5092 -4.5077
H -0.7141 2.7182 0.3349
H 2.7734 -1.9268 -5.4594
H -0.2415 -1.6015 -4.9711
N -1.5828 -4.2206 -1.0722
S 1.0077 -1.5901 -2.3172
N -0.7072 -0.0659 3.4182
H -3.1316 3.3035 2.2766
O 0.1876 -0.2827 0.1504
H -2.2869 -3.3895 0.7408
C 1.4216 -2.4605 -3.8868
C 1.3798 1.5978 5.1737
C 0.0574 4.2994 2.3620
H -0.7433 4.4197 -0.1562
O -1.4129 -1.1965 1.4775
H 2.3893 -4.2396 -4.5721
H -2.2621 3.5494 0.0823
H 0.5935 5.0262 1.7540
C -2.1221 3.3146 2.6891
C -0.5840 -1.1560 0.3920
H 2.0110 -0.5271 -4.6953
H -0.5420 -3.2422 -4.3649
N -1.2845 4.1407 1.8306
H 1.5636 0.5454 4.9788
C -1.3038 -0.1146 2.2897
C -1.2459 3.6717 0.4548
C -1.6583 -3.3444 -0.1288
S -0.3944 1.8855 5.3558
H 1.8355 1.8793 6.1198
H -2.1638 3.7791 3.6736
O -1.9222 0.9941 1.8740
N -0.7916 -2.2904 -0.3732
H 3.3173 -1.3909 -3.8656
H 1.3608 -4.4997 -3.1570
H 2.9380 -3.7069 -2.9774
C -0.1759 -2.6247 -1.5789
C -1.6580 1.9090 2.8787
N -0.6403 -3.7683 -1.9989

**C=C[C@H]1[C@H](CCO)C[C@H]2C[C@H](CO)NC[C@]2(F)[C@H]1C(=O)OC, C16H26FNO4**

Rotational constants (GHz): 0.300, 0.243, 0.161

48
C=C[C@H]1[C@H](CCO)C[C@H]2C[C@H](CO)NC[C@]2(F)[C@H]1C(=O)OC
H 1.7002 -1.9212 -1.5707
C 0.2602 -1.1365 -0.1818
H 2.7225 4.4181 0.3988
H -3.6180 0.0998 0.3460
H -0.2507 1.4712 -2.5696
C -0.3241 1.2322 0.3946
C -1.4395 3.1696 -2.3031
H -0.7993 0.8649 1.3083
H -1.1070 3.6491 -3.2126
H 3.4204 -3.8868 0.0034
H -5.0655 -1.6967 1.0118
C -1.4268 1.2683 -0.6936
C -1.9505 -0.1525 -0.9750
C 1.8526 0.2096 1.2331
C 0.8131 0.2551 0.1034
H 1.5457 4.5812 1.7349
C 1.6813 4.3316 0.6860
H -2.2785 -0.7354 1.1055
C -3.5049 -1.9813 -0.1115
C -2.8365 -0.6470 0.1715
H 1.0262 -3.1121 -0.4608
O -0.7325 3.4607 1.1562
F 1.4815 0.6569 -1.0692
H 4.0560 -3.1098 1.4582
C -0.9817 1.9697 -1.9461
C 1.4002 -2.0905 -0.5365
H 2.7066 0.8029 0.8933
H -4.0286 -1.9394 -1.0727
N 2.2203 -1.1646 1.5686
H -0.1988 -1.4841 0.7472
O 1.3332 2.9618 0.4497
C 2.6214 -1.9252 0.3828
H -2.2406 1.8596 -0.2678
H 1.7440 -3.3241 2.1586
H -2.1526 3.7031 -1.6874
H -2.7692 -2.7807 -0.1728
H -0.2971 -0.7676 -2.2104
C -0.7856 -1.0936 -1.2899
H 3.4245 -1.4092 -0.1624
C 3.1514 -3.2668 0.8578
C 0.0584 2.6640 0.7158
O 2.1800 -3.9768 1.6004
H -2.5827 -0.0856 -1.8660
H 2.9992 -1.1315 2.2162
H -1.1481 -2.1052 -1.4800
O -4.3886 -2.3708 0.9279
H 1.0573 4.9830 0.0801
H 1.4511 0.6827 2.1300